## Bond strengths, computed (gas phase, 298.15 K, ±0.02 eV)

### C=COC(C=C)C=C

bond	radicals formed	bond dissociation enthalpy (eV)
C-H	[CH]=COC(C=C)C=C + [H] (hydrogen atom)	4.914
C-H	[CH]=CC(C=C)OC=C + [H] (hydrogen atom)	4.811
C-H	C=[C]C(C=C)OC=C + [H] (hydrogen atom)	4.736
C-H	C=[C]OC(C=C)C=C + [H] (hydrogen atom)	4.720
C-O	[CH]=C (vinyl radical) + C=CC([O])C=C	4.384
C-C	C=C[CH]OC=C + [CH]=C (vinyl radical)	3.595
C-H	C=CO[C](C=C)C=C + [H] (hydrogen atom)	3.199
C-O	C=C[O] + C=C[CH]C=C	1.747

### NC(=O)c1nc[nH]n1

bond	radicals formed	bond dissociation enthalpy (eV)
C-H	NC(=O)c1n[c][nH]n1 + [H] (hydrogen atom)	5.145
N-H	[NH]C(=O)c1nc[nH]n1 + [H] (hydrogen atom)	5.016
N-H	NC(=O)C1=N[N]C=N1 + [H] (hydrogen atom)	4.771
C-C	N[C]=O + [c]1nc[nH]n1	4.629
C-N	[NH2] (amino radical) + O=[C]c1nc[nH]n1	4.447

### NCCON=O

bond	radicals formed	bond dissociation enthalpy (eV)
N-H	[NH]CCON=O + [H] (hydrogen atom)	4.375
C-H	NC[CH]ON=O + [H] (hydrogen atom)	4.203
C-H	N[CH]CON=O + [H] (hydrogen atom)	3.943
C-N	[NH2] (amino radical) + [CH2]CON=O	3.777
C-C	[CH2]N + [CH2]ON=O	3.527
C-O	[CH2]CN + [O]N=O	2.646
N-O	NCC[O] + [N]=O	1.800

### PC=COc1ccccc1

bond	radicals formed	bond dissociation enthalpy (eV)
C-H	PC=COc1[c]cccc1 + [H] (hydrogen atom)	4.933
C-H	PC=COc1cc[c]cc1 + [H] (hydrogen atom)	4.924
C-H	PC=COc1c[c]ccc1 + [H] (hydrogen atom)	4.893
C-H	PC=[C]Oc1ccccc1 + [H] (hydrogen atom)	4.691
C-H	P[C]=COc1ccccc1 + [H] (hydrogen atom)	4.568
C-P	[PH2] + [CH]=COc1ccccc1	3.737
C-O	[CH]=CP + [O]c1ccccc1 (phenoxy radical)	3.447
P-H	[PH]C=COc1ccccc1 + [H] (hydrogen atom)	3.299
C-O	[O]C=CP + [c]1ccccc1 (phenyl radical)	3.263

### NC(=O)c1cnccc1Cc1ccccc1

bond	radicals formed	bond dissociation enthalpy (eV)
C-H	NC(=O)c1cnc[c]c1Cc1ccccc1 + [H] (hydrogen atom)	4.915
C-H	NC(=O)c1cnccc1Cc1cc[c]cc1 + [H] (hydrogen atom)	4.893
C-H	NC(=O)c1cnccc1Cc1[c]cccc1 + [H] (hydrogen atom)	4.881
C-H	NC(=O)c1cnccc1Cc1c[c]ccc1 + [H] (hydrogen atom)	4.878
N-H	[NH]C(=O)c1cnccc1Cc1ccccc1 + [H] (hydrogen atom)	4.859
C-H	NC(=O)c1cn[c]cc1Cc1ccccc1 + [H] (hydrogen atom)	4.658
C-H	NC(=O)c1[c]nccc1Cc1ccccc1 + [H] (hydrogen atom)	4.594
C-C	N[C]=O + [c]1cnccc1Cc1ccccc1	4.373
C-N	[NH2] (amino radical) + O=[C]c1cnccc1Cc1ccccc1	4.270
C-C	[CH2]c1ccncc1C(N)=O + [c]1ccccc1 (phenyl radical)	4.028
C-C	NC(=O)c1[c]ccnc1 + [CH2]c1ccccc1 (benzyl radical)	3.893
C-H	NC(=O)c1cnccc1[CH]c1ccccc1 + [H] (hydrogen atom)	3.704

### Nc1ccc(CC(=NO)c2ccc(Cl)cc2)cc1

bond	radicals formed	bond dissociation enthalpy (eV)
C-H	Nc1ccc(CC(=NO)c2c[c]c(Cl)cc2)cc1 + [H] (hydrogen atom)	4.956
C-H	Nc1[c]cc(CC(=NO)c2ccc(Cl)cc2)cc1 + [H] (hydrogen atom)	4.903
C-H	Nc1c[c]c(CC(=NO)c2ccc(Cl)cc2)cc1 + [H] (hydrogen atom)	4.871
C-H	Nc1ccc(CC(=NO)c2[c]cc(Cl)cc2)cc1 + [H] (hydrogen atom)	4.862
C-C	Nc1ccc(C[C]=NO)cc1 + Clc1cc[c]cc1	4.856
C-N	[NH2] (amino radical) + ON=C(Cc1cc[c]cc1)c1ccc(Cl)cc1	4.517
C-Cl	Nc1ccc(CC(=NO)c2cc[c]cc2)cc1 + [Cl] (chlorine atom)	4.218
C-C	Nc1cc[c]cc1 + [CH2]C(=NO)c1ccc(Cl)cc1	3.977
N-H	[NH]c1ccc(CC(=NO)c2ccc(Cl)cc2)cc1 + [H] (hydrogen atom)	3.917
C-H	Nc1ccc([CH]C(=NO)c2ccc(Cl)cc2)cc1 + [H] (hydrogen atom)	3.704
O-H	Nc1ccc(CC(=N[O])c2ccc(Cl)cc2)cc1 + [H] (hydrogen atom)	3.628
C-C	[CH2]c1ccc(N)cc1 + ON=[C]c1ccc(Cl)cc1	3.570
N-O	[N]=C(Cc1ccc(N)cc1)c1ccc(Cl)cc1 + [OH] (hydroxyl radical)	2.710

### O=[N+]([O-])c1ccc(C2CCC(CO)CC2)cc1

bond	radicals formed	bond dissociation enthalpy (eV)
C-H	O=[N+]([O-])c1[c]cc(C2CCC(CO)CC2)cc1 + [H] (hydrogen atom)	4.995
C-H	O=[N+]([O-])c1c[c]c(C2CCC(CO)CC2)cc1 + [H] (hydrogen atom)	4.894
O-H	[O]CC1CCC(c2ccc([N+](=O)[O-])cc2)CC1 + [H] (hydrogen atom)	4.539
C-C	O=[N+]([O-])c1cc[c]cc1 + OCC1CC[CH]CC1	4.492
C-H	O=[N+]([O-])c1ccc(C2C[CH]C(CO)CC2)cc1 + [H] (hydrogen atom)	4.310
C-H	O=[N+]([O-])c1ccc(C2[CH]CC(CO)CC2)cc1 + [H] (hydrogen atom)	4.290
C-H	O=[N+]([O-])c1ccc(C2CC[C](CO)CC2)cc1 + [H] (hydrogen atom)	4.243
C-H	O=[N+]([O-])c1ccc(C2CCC([CH]O)CC2)cc1 + [H] (hydrogen atom)	4.126
C-O	[CH2]C1CCC(c2ccc([N+](=O)[O-])cc2)CC1 + [OH] (hydroxyl radical)	4.087
C-H	O=[N+]([O-])c1ccc([C]2CCC(CO)CC2)cc1 + [H] (hydrogen atom)	3.779
C-C	O=[N+]([O-])c1ccc(C2CC[CH]CC2)cc1 + [CH2]O	3.730
C-N	O=[N+][O-] + OCC1CCC(c2cc[c]cc2)CC1	3.233